Distorted molecules, computed positions (Å) and forces (kcal/mol/Å, ±0.2). Atoms in the order of the SMILES, hydrogens last

O=C(O)CC/C(=N\O)c1ccncc1

Energy above the relaxed shape: 8.9 kcal/mol

atom x y z Fx Fy Fz
O1 -0.226 2.331 -3.039 0.0 0.0 0.0
C2 0.053 1.163 -3.105 -0.2 0.3 0.2
O3 0.043 0.475 -4.264 0.0 -0.3 -0.1
C4 0.438 0.287 -1.948 0.5 -0.1 0.3
C5 0.548 1.075 -0.647 -0.6 -0.2 -0.4
C6 0.869 0.162 0.500 0.2 0.0 0.1
N7 2.060 -0.231 0.776 -0.3 -0.2 0.3
O8 2.997 0.308 -0.109 -0.2 0.4 -0.3
C9 -0.201 -0.387 1.361 -0.5 -1.4 2.5
C10 -1.542 -0.299 0.991 42.8 -66.8 127.5
C11 -2.512 -0.851 1.821 1.5 -0.5 1.4
N12 -2.245 -1.464 2.972 -0.7 -0.6 0.6
C13 -0.955 -1.541 3.322 -0.3 0.2 0.4
C14 0.087 -1.029 2.567 1.3 0.4 -0.7
H15 -0.222 1.100 -4.950 0.0 0.1 0.0
H16 1.384 -0.200 -2.184 -0.3 0.0 0.0
H17 -0.306 -0.509 -1.873 0.0 0.0 -0.1
H18 -0.379 1.612 -0.456 -0.2 -0.2 0.0
H19 1.337 1.817 -0.743 -0.1 0.0 0.1
H20 3.821 -0.050 0.227 0.3 -0.2 0.1
H21 -1.810 0.124 0.183 -43.1 69.3 -131.8
H22 -3.556 -0.792 1.541 0.2 0.0 0.1
H23 -0.750 -2.036 4.263 0.0 0.0 -0.1
H24 1.108 -1.120 2.904 -0.3 -0.1 0.1

Bond to hydrogen, length, relaxed length, force on H away from its neighbour:
O3–H15 0.965 0.965 0.1
C4–H16 1.090 1.090 -0.3
C4–H17 1.092 1.092 0.0
C5–H18 1.088 1.088 0.1
C5–H19 1.087 1.087 -0.1
O8–H20 0.959 0.959 0.4
C10–H21 0.951 1.080 155.0
C11–H22 1.083 1.083 -0.2
C13–H23 1.083 1.083 -0.1
C14–H24 1.079 1.079 -0.2

OCC/C=C/c1cccs1

Energy above the relaxed shape: 25.6 kcal/mol

atom x y z Fx Fy Fz
O1 1.791 -2.587 -0.685 -46.4 8.6 7.3
C2 2.515 -1.737 0.110 184.3 -51.2 -68.8
C3 2.484 -0.303 -0.188 -32.1 32.4 5.5
C4 1.145 0.120 0.324 -8.2 20.9 -3.3
C5 0.101 0.418 -0.461 -0.9 -0.6 1.7
C6 -1.231 0.785 -0.010 -0.8 -1.4 -0.8
C7 -2.299 1.115 -0.805 0.4 -0.2 -0.1
C8 -3.473 1.422 -0.068 -0.7 0.2 0.4
C9 -3.279 1.316 1.279 -0.2 0.3 0.0
S10 -1.674 0.849 1.656 -0.1 0.1 0.0
H11 0.909 -2.267 -0.476 -18.0 -14.6 -14.2
H12 2.662 -2.019 1.109 -18.2 -4.4 39.6
H13 3.701 -2.080 -0.318 -60.7 21.8 30.8
H14 3.275 0.252 0.323 0.1 -7.0 1.0
H15 2.562 -0.094 -1.257 0.4 -5.1 1.4
H16 1.019 0.137 1.404 0.5 -0.5 -0.1
H17 0.231 0.399 -1.538 0.1 0.8 -0.4
H18 -2.235 1.134 -1.883 0.0 0.0 0.1
H19 -4.413 1.706 -0.513 0.1 -0.1 0.1
H20 -3.989 1.491 2.070 0.1 -0.1 -0.1

Bond to hydrogen, length, relaxed length, force on H away from its neighbour:
O1–H11 0.961 0.961 8.6
C2–H12 1.048 1.096 36.4
C2–H13 1.307 1.088 -70.9
C3–H14 1.093 1.093 -3.0
C3–H15 1.092 1.092 -2.3
C4–H16 1.087 1.087 -0.2
C5–H17 1.085 1.085 0.4
C7–H18 1.080 1.080 -0.1
C8–H19 1.078 1.078 -0.2
C9–H20 1.077 1.077 -0.2

NC(=O)[C@H]1CCC=C1S

Energy above the relaxed shape: 92.8 kcal/mol

atom x y z Fx Fy Fz
N1 0.942 1.918 -1.226 126.1 -62.8 -305.0
C2 0.500 1.563 -0.216 -94.3 -63.3 356.1
O3 0.262 2.440 0.659 -20.3 -38.6 -3.1
C4 0.651 -0.002 0.154 -51.6 41.4 41.9
C5 -0.009 -0.318 1.574 -23.0 50.4 -8.4
C6 -1.558 -0.606 1.302 137.1 82.1 -183.6
C7 -1.343 -1.163 -0.198 -34.0 -27.4 12.9
C8 -0.162 -0.899 -0.724 50.4 12.7 -23.5
S9 0.528 -1.302 -2.401 -202.3 36.6 -25.4
H10 1.089 1.246 -1.959 4.5 -11.2 -3.7
H11 0.914 2.747 -1.590 -6.4 144.2 -35.2
H12 1.705 -0.098 0.208 24.0 -15.2 -5.4
H13 0.038 0.553 2.272 11.8 -15.7 -13.8
H14 0.474 -1.199 1.998 -4.7 1.6 -1.3
H15 -1.801 -1.294 1.864 -65.0 -158.5 125.4
H16 -2.263 0.153 1.289 -17.9 43.0 3.6
H17 -1.983 -1.858 -0.759 -6.5 12.1 12.2
H18 1.628 -1.507 -2.112 172.3 -31.6 56.3

Bond to hydrogen, length, relaxed length, force on H away from its neighbour:
N1–H10 1.005 1.007 10.8
N1–H11 0.906 1.005 146.3
C4–H12 1.060 1.094 25.0
C5–H13 1.117 1.085 -20.4
C5–H14 1.091 1.089 -3.9
C6–H15 0.921 1.089 212.1
C6–H16 1.036 1.093 43.6
C7–H17 1.099 1.080 -10.1
S9–H18 1.156 1.341 183.7

CC(C)/C=C\[C@H](O)[SiH3]

Energy above the relaxed shape: 22.6 kcal/mol

atom x y z Fx Fy Fz
C1 -0.517 -2.006 -0.978 -16.8 3.8 -77.8
C2 -1.069 -0.746 -0.310 -1.7 0.0 -9.9
C3 -2.586 -0.679 -0.469 -0.6 0.8 0.1
C4 -0.433 0.473 -0.908 0.7 1.5 0.0
C5 0.436 1.309 -0.328 -1.1 -1.3 0.0
C6 0.985 1.220 1.061 0.5 0.5 0.3
O7 1.107 2.517 1.659 -0.3 -0.1 0.0
Si8 2.726 0.484 1.031 0.6 0.4 -0.1
H9 0.562 -2.079 -0.849 -0.5 0.4 -7.1
H10 -0.978 -2.899 -0.555 -2.2 -0.7 -6.7
H11 -0.794 -1.989 -2.369 20.1 -1.6 100.0
H12 -0.832 -0.795 0.755 1.0 -2.0 -0.1
H13 -2.853 -0.626 -1.526 0.6 -0.2 0.4
H14 -3.059 -1.565 -0.047 -0.1 -0.1 0.0
H15 -2.997 0.200 0.026 0.1 -0.3 0.3
H16 -0.706 0.671 -1.942 -0.2 -0.7 0.5
H17 0.831 2.137 -0.907 0.2 0.3 -0.3
H18 0.354 0.579 1.683 -0.2 -0.2 0.2
H19 0.249 2.946 1.611 0.2 0.0 -0.1
H20 3.561 1.246 0.083 -0.1 -0.1 0.2
H21 3.327 0.522 2.378 -0.1 0.0 -0.1
H22 2.621 -0.917 0.578 -0.1 -0.2 -0.1

Bond to hydrogen, length, relaxed length, force on H away from its neighbour:
C1–H9 1.089 1.089 -1.4
C1–H10 1.090 1.090 -1.1
C1–H11 1.418 1.091 -102.0
C2–H12 1.092 1.092 0.2
C3–H13 1.091 1.091 -0.5
C3–H14 1.089 1.089 0.1
C3–H15 1.089 1.089 -0.1
C4–H16 1.088 1.088 -0.6
C5–H17 1.085 1.085 0.5
C6–H18 1.094 1.094 0.3
O7–H19 0.960 0.960 -0.2
Si8–H20 1.475 1.475 -0.2
Si8–H21 1.475 1.475 -0.1
Si8–H22 1.476 1.476 0.2